Bond strengths, computed (gas phase, 298.15 K, ±2 kJ/mol):

**N#CCN=CCc1ccccc1**

bond: radicals formed | bond dissociation enthalpy (kJ/mol)
C-H: N#CCN=CCc1cc[c]cc1 + hydrogen atom, [H] | 472.9
C-H: N#CCN=CCc1c[c]ccc1 + hydrogen atom, [H] | 471.6
C-H: N#CCN=CCc1[c]cccc1 + hydrogen atom, [H] | 471.4
C-C: [C]#N + [CH2]N=CCc1ccccc1 | 443.7
C-H: N#CCN=[C]Cc1ccccc1 + hydrogen atom, [H] | 412.6
C-C: [CH2]C=NCC#N + phenyl radical, [c]1ccccc1 | 386.6
C-H: N#CCN=C[CH]c1ccccc1 + hydrogen atom, [H] | 349.2
C-H: N#C[CH]N=CCc1ccccc1 + hydrogen atom, [H] | 348.3
C-C: [CH]=NCC#N + benzyl radical, [CH2]c1ccccc1 | 334.8
C-N: [CH2]C#N + [N]=CCc1ccccc1 | 274.0

**NC(=O)CC=NCC(N)=O**

N-H: [NH]C(=O)CC=NCC(N)=O + hydrogen atom, [H] | 475.6
N-H: [NH]C(=O)CN=CCC(N)=O + hydrogen atom, [H] | 474.7
C-N: NC(=O)CC=NC[C]=O + amino radical, [NH2] | 422.3
C-N: amino radical, [NH2] + NC(=O)CN=CC[C]=O | 420.4
C-H: NC(=O)C[C]=NCC(N)=O + hydrogen atom, [H] | 409.9
C-C: [CH2]C(N)=O + [CH]=NCC(N)=O | 371.1
C-H: NC(=O)[CH]C=NCC(N)=O + hydrogen atom, [H] | 364.2
C-H: NC(=O)[CH]N=CCC(N)=O + hydrogen atom, [H] | 356.1
C-C: [CH2]N=CCC(N)=O + N[C]=O | 320.1
C-C: N[C]=O + [CH2]C=NCC(N)=O | 318.7
C-N: [N]=CCC(N)=O + [CH2]C(N)=O | 312.6

**NC(=O)CC=NCCO**

N-H: [NH]C(=O)CC=NCCO + hydrogen atom, [H] | 476.6
O-H: NC(=O)CC=NCC[O] + hydrogen atom, [H] | 442.9
C-N: amino radical, [NH2] + O=[C]CC=NCCO | 421.0
C-H: NC(=O)C[C]=NCCO + hydrogen atom, [H] | 409.4
C-H: NC(=O)CC=NC[CH]O + hydrogen atom, [H] | 402.8
C-O: [CH2]CN=CCC(N)=O + hydroxyl radical, [OH] | 401.1
C-C: [CH2]C(N)=O + [CH]=NCCO | 369.6
C-H: NC(=O)CC=N[CH]CO + hydrogen atom, [H] | 368.6
C-H: NC(=O)[CH]C=NCCO + hydrogen atom, [H] | 362.9
C-N: [N]=CCC(N)=O + [CH2]CO | 330.6
C-C: N[C]=O + [CH2]C=NCCO | 321.7
C-C: [CH2]N=CCC(N)=O + [CH2]O | 321.0

**NC(=O)CC=NCCl**

N-H: [NH]C(=O)CC=NCCl + hydrogen atom, [H] | 476.8
C-N: amino radical, [NH2] + O=[C]CC=NCCl | 421.7
C-H: NC(=O)C[C]=NCCl + hydrogen atom, [H] | 408.6
C-C: [CH2]C(N)=O + [CH]=NCCl | 373.4
C-H: NC(=O)CC=N[CH]Cl + hydrogen atom, [H] | 361.8
C-H: NC(=O)[CH]C=NCCl + hydrogen atom, [H] | 361.0
C-N: [N]=CCC(N)=O + [CH2]Cl | 311.0
C-C: N[C]=O + [CH2]C=NCCl | 310.7
C-Cl: [CH2]N=CCC(N)=O + chlorine atom, [Cl] | 298.7

**NC(=O)CC=NCF**

N-H: [NH]C(=O)CC=NCF + hydrogen atom, [H] | 474.0
C-F: [CH2]N=CCC(N)=O + fluorine atom, [F] | 435.7
C-N: amino radical, [NH2] + O=[C]CC=NCF | 419.5
C-H: NC(=O)C[C]=NCF + hydrogen atom, [H] | 415.8
C-C: [CH2]C(N)=O + [CH]=NCF | 377.3
C-H: NC(=O)[CH]C=NCF + hydrogen atom, [H] | 360.8
C-H: NC(=O)CC=N[CH]F + hydrogen atom, [H] | 357.9
C-N: [N]=CCC(N)=O + [CH2]F | 344.2
C-C: N[C]=O + [CH2]C=NCF | 320.7

**NC(=O)CC=NCO**

N-H: [NH]C(=O)CC=NCO + hydrogen atom, [H] | 475.5
O-H: NC(=O)CC=NC[O] + hydrogen atom, [H] | 435.1
C-N: amino radical, [NH2] + O=[C]CC=NCO | 419.9
C-H: NC(=O)C[C]=NCO + hydrogen atom, [H] | 407.1
C-C: [CH2]C(N)=O + [CH]=NCO | 368.3
C-H: NC(=O)[CH]C=NCO + hydrogen atom, [H] | 359.2
C-O: [CH2]N=CCC(N)=O + hydroxyl radical, [OH] | 353.8
C-H: NC(=O)CC=N[CH]O + hydrogen atom, [H] | 325.6
C-C: N[C]=O + [CH2]C=NCO | 321.0
C-N: [N]=CCC(N)=O + [CH2]O | 318.5